**Enthalpies of isomers (calculated, gas phase, 298.15 K)**

**C11H16O2S (±0.03 eV)**

| isomer | enthalpy above the lowest of these (eV) |
| --- | --- |
| C=C[C@@H](CC(C)=O)S/C=C\CC(C)=O | 0.000 |
| C#C[C@@H]1CC[C@@H](C(=O)OC)[C@H](SC)C1 | 0.086 |
| C=C[C@@H](S/C=C/C1CCC1)C(=O)OC | 0.759 |
| C=C[C@@H](C#CC)C[C@H](C=C)S(C)(=O)=O | 1.783 |

**C9H10N2S (±0.01 eV)**

| isomer | enthalpy above the lowest of these (eV) |
| --- | --- |
| c1cc2c(nn1)[C@@H]1CCSC[C@H]21 | 0.000 |
| c1cc2c(nn1)[C@@H]1CCSC[C@@H]21 | 0.480 |

**C5H12N2O2S (±0.009 eV)**

| isomer | enthalpy above the lowest of these (eV) |
| --- | --- |
| CO/C(C[S@@](C)=O)=N/CN | 0.000 |
| CO/C(C[S@@](C)=O)=N\CN | 0.203 |

**C17H20 (±0.012 eV)**

| isomer | enthalpy above the lowest of these (eV) |
| --- | --- |
| Cc1ccc([C@H]2C=C[C@@H](C3CCC3)C=C2)cc1 | 0.000 |
| Cc1ccc([C@H]2C=C[C@H](C3CCC3)C=C2)cc1 | 0.006 |

**C5H10FN (±0.007 eV)**

| isomer | enthalpy above the lowest of these (eV) |
| --- | --- |
| C/C(=C\CF)CN | 0.000 |
| C/C(=C/CF)CN | 0.016 |

**C13H11F3O (±0.03 eV)**

| isomer | enthalpy above the lowest of these (eV) |
| --- | --- |
| COc1c(C)ccc2cccc(C(F)(F)F)c12 | 0.000 |
| FC(F)(F)c1ccc(CCc2ccco2)cc1 | 0.113 |
| C=C(/C=C/C(C)=O)c1ccc(C(F)(F)F)cc1 | 0.485 |
| C=C/C=C(\C(=O)c1ccc(C)cc1)C(F)(F)F | 0.693 |
| C=CCC(=O)/C=C/c1ccc(C(F)(F)F)cc1 | 0.723 |
| CC(=O)C1=C[C@@H](c2ccc(C(F)(F)F)cc2)C1 | 0.960 |
| O=C[C@@H]1C[C@@H]1/C=C/c1ccc(C(F)(F)F)cc1 | 1.072 |
| C=CCC(=C=O)Cc1ccc(C(F)(F)F)cc1 | 1.089 |
| O=C/C=C(/c1ccc(C(F)(F)F)cc1)C1CC1 | 1.200 |
| CC#C[C@@H](C=O)Cc1ccc(C(F)(F)F)cc1 | 1.435 |
| CC#C/C=C\[C@@H](O)c1ccc(C(F)(F)F)cc1 | 1.742 |
| CC#C/C=C/OCc1ccc(C(F)(F)F)cc1 | 2.103 |